## Bond dissociation enthalpies (calculated, gas phase, 298.15 K, machine-learned potential, ±1.9 kJ/mol)

### C=CCCCCC=C

bond: radicals formed | bond dissociation enthalpy (kJ/mol)
C-H: [CH]=CCCCCC=C + hydrogen atom, [H] | 464
C-H: C=[C]CCCCC=C + hydrogen atom, [H] | 450
C-C: vinyl radical, [CH]=C + [CH2]CCCC=C | 419
C-H: C=CC[CH]CCC=C + hydrogen atom, [H] | 415
C-C: [CH2]CC=C + [CH2]CC=C | 374
C-H: C=C[CH]CCCC=C + hydrogen atom, [H] | 356
C-C: allyl radical, [CH2]C=C + [CH2]CCC=C | 312

### C=CCCCCCO

C-H: [CH]=CCCCCCO + hydrogen atom, [H] | 466
C-H: C=[C]CCCCCO + hydrogen atom, [H] | 450
O-H: C=CCCCCC[O] + hydrogen atom, [H] | 437
C-C: vinyl radical, [CH]=C + [CH2]CCCCO | 419
C-H: C=CC[CH]CCCO + hydrogen atom, [H] | 416
C-H: C=CCCC[CH]CO + hydrogen atom, [H] | 415
C-H: C=CCC[CH]CCO + hydrogen atom, [H] | 412
C-H: C=CCCCC[CH]O + hydrogen atom, [H] | 397
C-O: [CH2]CCCCC=C + hydroxyl radical, [OH] | 393
C-C: [CH2]CCC=C + [CH2]CO | 373
C-C: [CH2]CC=C + [CH2]CCO | 373
C-C: [CH2]CCCC=C + [CH2]O | 360
C-H: C=C[CH]CCCCO + hydrogen atom, [H] | 358
C-C: allyl radical, [CH2]C=C + [CH2]CCCO | 312

### C=CCCCCO

C-H: [CH]=CCCCCO + hydrogen atom, [H] | 465
C-H: C=[C]CCCCO + hydrogen atom, [H] | 450
O-H: C=CCCCC[O] + hydrogen atom, [H] | 437
C-C: vinyl radical, [CH]=C + [CH2]CCCO | 420
C-H: C=CCC[CH]CO + hydrogen atom, [H] | 416
C-H: C=CC[CH]CCO + hydrogen atom, [H] | 414
C-H: C=CCCC[CH]O + hydrogen atom, [H] | 397
C-O: [CH2]CCCC=C + hydroxyl radical, [OH] | 394
C-C: [CH2]CC=C + [CH2]CO | 374
C-C: [CH2]CCC=C + [CH2]O | 361
C-H: C=C[CH]CCCO + hydrogen atom, [H] | 353
C-C: allyl radical, [CH2]C=C + [CH2]CCO | 312